Relaxed molecules: calculated positions (Å); atoms in no particular order

{"atoms": ["H", "H", "H", "H", "C", "H", "C", "C", "H", "C", "C", "C", "H", "C", "H", "S", "H", "H", "C", "H", "H", "N", "H"],
 "positions": [[-1.62, -3.87, -0.8], [2.04, 0.2, 0.71], [3.96, 3.32, -0.02], [-1.32, 0.5, -0.71], [-2.72, -2.14, 0.08], [0.87, -1.56, -0.12], [3.22, 2.54, -0.06], [-1.5, -2.96, -0.22], [-2.75, -1.63, 1.03], [-0.85, -0.48, -0.59], [0.84, 1.78, 0.24], [1.95, 2.79, 0.25], [-1.0, 1.08, 1.57], [-1.7, -1.65, -0.92], [-2.01, -1.72, -1.95], [-0.1, 2.04, 1.82], [-0.74, -3.02, 0.54], [1.65, 3.79, 0.55], [0.43, -0.58, -0.21], [3.54, 1.56, -0.38], [-3.67, -2.48, -0.29], [1.32, 0.45, 0.05], [0.15, 2.02, -0.57]]}

Bonds of each atom but hydrogen, with their lengths:
C5: C8 1.50, H9 1.08, C14 1.51, H21 1.07
C7: H3 1.08, C12 1.33, H20 1.08
C8: H1 1.09, C5 1.50, C14 1.50, H17 1.08
C10: H4 1.09, C14 1.48, C19 1.34
C11: C12 1.50, S16 1.86, N22 1.43, H23 1.09
C12: C7 1.33, C11 1.50, H18 1.09
C14: C5 1.51, C8 1.50, C10 1.48, H15 1.08
S16: C11 1.86, H13 1.34
C19: H6 1.08, C10 1.34, N22 1.39
N22: H2 1.01, C11 1.43, C19 1.39

Double bonds: C7=C12, C10=C19

SMILES: C=C[C@H](S)N/C=C/C1CC1

Atoms in the order of the SMILES: C7, C12, C11, S16, N22, C19, C10, C14, C5, C8

{"atoms": ["C", "H", "C", "H", "H", "H", "C", "H", "H", "C", "C", "N", "C", "H", "C", "O", "C", "C", "O", "H", "H", "C"],
 "positions": [[1.26, 1.28, 0.21], [-0.12, 1.4, -2.11], [-0.95, 0.39, 1.01], [1.55, 2.11, -0.44], [2.74, -2.37, -0.48], [-0.51, 0.28, 2.0], [-2.8, 0.13, -0.5], [-2.46, 0.73, -2.53], [1.43, 1.55, 1.25], [-2.03, 0.63, -1.54], [-0.72, 1.01, -1.3], [-5.26, -0.58, -0.94], [-0.17, 0.89, -0.03], [4.15, -1.38, -0.16], [-4.16, -0.26, -0.74], [2.16, 0.21, -0.16], [-2.26, 0.01, 0.79], [3.26, -1.81, 0.29], [1.88, -0.67, 1.89], [-2.87, -0.38, 1.59], [3.53, -2.46, 1.11], [2.36, -0.72, 0.79]]}

Bonds of each atom but hydrogen, with their lengths:
C1: H4 1.09, H9 1.09, C13 1.50, O16 1.45
C3: H6 1.09, C13 1.39, C17 1.38
C7: C10 1.39, C15 1.44, C17 1.40
C10: C7 1.39, H8 1.08, C11 1.38
C11: H2 1.08, C10 1.38, C13 1.39
N12: C15 1.16
C13: C1 1.50, C3 1.39, C11 1.39
C15: C7 1.44, N12 1.16
O16: C1 1.45, C22 1.34
C17: C3 1.38, C7 1.40, H20 1.08
C18: H5 1.08, H14 1.09, H21 1.08, C22 1.50
O19: C22 1.20
C22: O16 1.34, C18 1.50, O19 1.20

Double bond: O19=C22
Triple bond: N12#C15
Aromatic bonds: C3:C13, C3:C17, C7:C10, C7:C17, C10:C11, C11:C13

SMILES: CC(=O)OCc1ccc(C#N)cc1

Atoms in the order of the SMILES: C18, C22, O19, O16, C1, C13, C11, C10, C7, C15, N12, C17, C3